**Bond dissociation enthalpies, calculated (gas phase, 298.15 K, ±0.5 kcal/mol)**

**OCCc1nccnn1**

{"bond": "C-H", "radicals_formed": "OCCc1nc[c]nn1 + [H] (hydrogen atom)", "bond_dissociation_enthalpy_kcal_per_mol": 109.6}
{"bond": "O-H", "radicals_formed": "[O]CCc1nccnn1 + [H] (hydrogen atom)", "bond_dissociation_enthalpy_kcal_per_mol": 107.7}
{"bond": "C-C", "radicals_formed": "[CH2]CO + [c]1nccnn1", "bond_dissociation_enthalpy_kcal_per_mol": 106.3}
{"bond": "C-H", "radicals_formed": "OCCc1n[c]cnn1 + [H] (hydrogen atom)", "bond_dissociation_enthalpy_kcal_per_mol": 105.1}
{"bond": "C-O", "radicals_formed": "[OH] (hydroxyl radical) + [CH2]Cc1nccnn1", "bond_dissociation_enthalpy_kcal_per_mol": 97.2}
{"bond": "C-H", "radicals_formed": "O[CH]Cc1nccnn1 + [H] (hydrogen atom)", "bond_dissociation_enthalpy_kcal_per_mol": 94.4}
{"bond": "C-H", "radicals_formed": "OC[CH]c1nccnn1 + [H] (hydrogen atom)", "bond_dissociation_enthalpy_kcal_per_mol": 91.3}
{"bond": "C-C", "radicals_formed": "[CH2]O + [CH2]c1nccnn1", "bond_dissociation_enthalpy_kcal_per_mol": 79.7}

**OCCc1nccs1**

{"bond": "C-H", "radicals_formed": "OCCc1nc[c]s1 + [H] (hydrogen atom)", "bond_dissociation_enthalpy_kcal_per_mol": 119.0}
{"bond": "C-H", "radicals_formed": "OCCc1n[c]cs1 + [H] (hydrogen atom)", "bond_dissociation_enthalpy_kcal_per_mol": 114.9}
{"bond": "O-H", "radicals_formed": "[O]CCc1nccs1 + [H] (hydrogen atom)", "bond_dissociation_enthalpy_kcal_per_mol": 107.9}
{"bond": "C-C", "radicals_formed": "[CH2]CO + [c]1nccs1", "bond_dissociation_enthalpy_kcal_per_mol": 107.0}
{"bond": "C-O", "radicals_formed": "[OH] (hydroxyl radical) + [CH2]Cc1nccs1", "bond_dissociation_enthalpy_kcal_per_mol": 97.7}
{"bond": "C-H", "radicals_formed": "O[CH]Cc1nccs1 + [H] (hydrogen atom)", "bond_dissociation_enthalpy_kcal_per_mol": 94.4}
{"bond": "C-H", "radicals_formed": "OC[CH]c1nccs1 + [H] (hydrogen atom)", "bond_dissociation_enthalpy_kcal_per_mol": 88.3}
{"bond": "C-C", "radicals_formed": "[CH2]O + [CH2]c1nccs1", "bond_dissociation_enthalpy_kcal_per_mol": 76.7}

**OCCc1ncn[nH]1**

{"bond": "C-H", "radicals_formed": "OCCc1n[c]n[nH]1 + [H] (hydrogen atom)", "bond_dissociation_enthalpy_kcal_per_mol": 119.0}
{"bond": "C-C", "radicals_formed": "[CH2]CO + [c]1ncn[nH]1", "bond_dissociation_enthalpy_kcal_per_mol": 114.6}
{"bond": "N-H", "radicals_formed": "OCCC1=NC=N[N]1 + [H] (hydrogen atom)", "bond_dissociation_enthalpy_kcal_per_mol": 106.9}
{"bond": "O-H", "radicals_formed": "[O]CCc1ncn[nH]1 + [H] (hydrogen atom)", "bond_dissociation_enthalpy_kcal_per_mol": 106.7}
{"bond": "C-O", "radicals_formed": "[OH] (hydroxyl radical) + [CH2]Cc1ncn[nH]1", "bond_dissociation_enthalpy_kcal_per_mol": 97.3}
{"bond": "C-H", "radicals_formed": "O[CH]Cc1ncn[nH]1 + [H] (hydrogen atom)", "bond_dissociation_enthalpy_kcal_per_mol": 94.5}
{"bond": "C-H", "radicals_formed": "OC[CH]c1ncn[nH]1 + [H] (hydrogen atom)", "bond_dissociation_enthalpy_kcal_per_mol": 91.5}
{"bond": "C-C", "radicals_formed": "[CH2]O + [CH2]c1ncn[nH]1", "bond_dissociation_enthalpy_kcal_per_mol": 79.9}

**OCCc1ncncn1**

{"bond": "C-H", "radicals_formed": "OCCc1n[c]ncn1 + [H] (hydrogen atom)", "bond_dissociation_enthalpy_kcal_per_mol": 108.1}
{"bond": "O-H", "radicals_formed": "[O]CCc1ncncn1 + [H] (hydrogen atom)", "bond_dissociation_enthalpy_kcal_per_mol": 107.5}
{"bond": "C-C", "radicals_formed": "[CH2]CO + [c]1ncncn1", "bond_dissociation_enthalpy_kcal_per_mol": 104.6}
{"bond": "C-O", "radicals_formed": "[OH] (hydroxyl radical) + [CH2]Cc1ncncn1", "bond_dissociation_enthalpy_kcal_per_mol": 96.9}
{"bond": "C-H", "radicals_formed": "O[CH]Cc1ncncn1 + [H] (hydrogen atom)", "bond_dissociation_enthalpy_kcal_per_mol": 94.4}
{"bond": "C-H", "radicals_formed": "OC[CH]c1ncncn1 + [H] (hydrogen atom)", "bond_dissociation_enthalpy_kcal_per_mol": 91.6}
{"bond": "C-C", "radicals_formed": "[CH2]O + [CH2]c1ncncn1", "bond_dissociation_enthalpy_kcal_per_mol": 80.2}

**OCCc1ncsn1**

{"bond": "C-H", "radicals_formed": "OCCc1n[c]sn1 + [H] (hydrogen atom)", "bond_dissociation_enthalpy_kcal_per_mol": 112.7}
{"bond": "C-C", "radicals_formed": "[CH2]CO + [c]1ncsn1", "bond_dissociation_enthalpy_kcal_per_mol": 109.4}
{"bond": "O-H", "radicals_formed": "[O]CCc1ncsn1 + [H] (hydrogen atom)", "bond_dissociation_enthalpy_kcal_per_mol": 107.4}
{"bond": "C-O", "radicals_formed": "[OH] (hydroxyl radical) + [CH2]Cc1ncsn1", "bond_dissociation_enthalpy_kcal_per_mol": 96.7}
{"bond": "C-H", "radicals_formed": "O[CH]Cc1ncsn1 + [H] (hydrogen atom)", "bond_dissociation_enthalpy_kcal_per_mol": 94.5}
{"bond": "C-H", "radicals_formed": "OC[CH]c1ncsn1 + [H] (hydrogen atom)", "bond_dissociation_enthalpy_kcal_per_mol": 91.5}
{"bond": "C-C", "radicals_formed": "[CH2]O + [CH2]c1ncsn1", "bond_dissociation_enthalpy_kcal_per_mol": 79.3}

**OCCc1nn[nH]c1F**

{"bond": "C-F", "radicals_formed": "OCCc1[c][nH]nn1 + [F] (fluorine atom)", "bond_dissociation_enthalpy_kcal_per_mol": 127.1}
{"bond": "C-C", "radicals_formed": "[CH2]CO + Fc1[c]nn[nH]1", "bond_dissociation_enthalpy_kcal_per_mol": 115.2}
{"bond": "O-H", "radicals_formed": "[O]CCc1nn[nH]c1F + [H] (hydrogen atom)", "bond_dissociation_enthalpy_kcal_per_mol": 107.0}
{"bond": "N-H", "radicals_formed": "OCCC1=C(F)[N]N=N1 + [H] (hydrogen atom)", "bond_dissociation_enthalpy_kcal_per_mol": 97.3}
{"bond": "C-O", "radicals_formed": "[OH] (hydroxyl radical) + [CH2]Cc1nn[nH]c1F", "bond_dissociation_enthalpy_kcal_per_mol": 97.1}
{"bond": "C-H", "radicals_formed": "O[CH]Cc1nn[nH]c1F + [H] (hydrogen atom)", "bond_dissociation_enthalpy_kcal_per_mol": 94.7}
{"bond": "C-H", "radicals_formed": "OC[CH]c1nn[nH]c1F + [H] (hydrogen atom)", "bond_dissociation_enthalpy_kcal_per_mol": 92.2}
{"bond": "C-C", "radicals_formed": "[CH2]O + [CH2]c1nn[nH]c1F", "bond_dissociation_enthalpy_kcal_per_mol": 79.8}

**OCCc1nnn[nH]1**

{"bond": "C-C", "radicals_formed": "[CH2]CO + [c]1nnn[nH]1", "bond_dissociation_enthalpy_kcal_per_mol": 117.8}
{"bond": "N-H", "radicals_formed": "OCCC1=NN=N[N]1 + [H] (hydrogen atom)", "bond_dissociation_enthalpy_kcal_per_mol": 110.0}
{"bond": "O-H", "radicals_formed": "[O]CCc1nnn[nH]1 + [H] (hydrogen atom)", "bond_dissociation_enthalpy_kcal_per_mol": 106.7}
{"bond": "C-O", "radicals_formed": "[OH] (hydroxyl radical) + [CH2]Cc1nnn[nH]1", "bond_dissociation_enthalpy_kcal_per_mol": 97.5}
{"bond": "C-H", "radicals_formed": "O[CH]Cc1nnn[nH]1 + [H] (hydrogen atom)", "bond_dissociation_enthalpy_kcal_per_mol": 96.7}
{"bond": "C-H", "radicals_formed": "OC[CH]c1nnn[nH]1 + [H] (hydrogen atom)", "bond_dissociation_enthalpy_kcal_per_mol": 93.7}
{"bond": "C-C", "radicals_formed": "[CH2]O + [CH2]c1nnn[nH]1", "bond_dissociation_enthalpy_kcal_per_mol": 81.6}

**OCCc1noc(O)n1**

{"bond": "C-O", "radicals_formed": "OCCc1n[c]on1 + [OH] (hydroxyl radical)", "bond_dissociation_enthalpy_kcal_per_mol": 122.7}
{"bond": "C-C", "radicals_formed": "[CH2]CO + Oc1n[c]no1", "bond_dissociation_enthalpy_kcal_per_mol": 114.2}
{"bond": "O-H", "radicals_formed": "[O]CCc1noc(O)n1 + [H] (hydrogen atom)", "bond_dissociation_enthalpy_kcal_per_mol": 107.0}
{"bond": "C-O", "radicals_formed": "[OH] (hydroxyl radical) + [CH2]Cc1noc(O)n1", "bond_dissociation_enthalpy_kcal_per_mol": 96.3}
{"bond": "C-H", "radicals_formed": "O[CH]Cc1noc(O)n1 + [H] (hydrogen atom)", "bond_dissociation_enthalpy_kcal_per_mol": 94.9}
{"bond": "C-H", "radicals_formed": "OC[CH]c1noc(O)n1 + [H] (hydrogen atom)", "bond_dissociation_enthalpy_kcal_per_mol": 92.7}
{"bond": "O-H", "radicals_formed": "[O]c1nc(CCO)no1 + [H] (hydrogen atom)", "bond_dissociation_enthalpy_kcal_per_mol": 88.3}
{"bond": "C-C", "radicals_formed": "[CH2]O + [CH2]c1noc(O)n1", "bond_dissociation_enthalpy_kcal_per_mol": 80.0}